## Tautomeric equilibria, calculated (isolated molecules, 298.15 K, machine-learned potential, ±0.016 eV)

tautomer A: tautomer B, ΔH (A to B) (eV), ΔG (A to B) (eV)
CC(=O)C(N)C(=O)O: C=C(O)C(=N)C(O)O, 1.284, 1.310
CC(=O)C(N)C(=O)O: CC(=O)C(N)=C(O)O, 0.377, 0.378
CC(=O)C(N)C(=O)O: CC(O)C(=N)C(=O)O, 0.380, 0.397
CC(=O)C(N)C(=O)O: CC(O)=C(N)C(=O)O, 0.034, 0.068
CC(=O)OC(N)C(=O)O: C=C(O)OC(N)C(=O)O, 1.207, 1.224
CC(=O)OC(N)C(=O)O: CC(=O)OC(N)=C(O)O, 1.039, 0.987
CC(=O)OC(N)C(=O)O: CC(=O)OC(=N)C(O)O, 0.808, 0.759
CC(=O)OC(N)C(=O)O: C=C(O)OC(=N)C(O)O, 1.746, 1.737
CC(C)(C)C(N)C(=O)O: CC(C)(C)C(=N)C(O)O, 0.863, 0.854
CC(C)(C)C(N)C(=O)O: CC(C)(C)C(N)=C(O)O, 1.005, 1.011
CC(C)C(N)C(=O)O: CC(C)=C(N)C(O)O, 0.966, 0.921
CC(C)C(N)C(=O)O: CC(C)C(=N)C(O)O, 0.816, 0.804
CC(C)C(N)C(=O)O: CC(C)C(N)=C(O)O, 0.921, 0.901
CN(C)C(N)C(=O)O: CN(C)C(N)=C(O)O, 0.813, 0.814
CN(C)C(N)C(=O)O: CN(C)C(=N)C(O)O, 0.440, 0.417
COC(N)C(=O)O: COC(=N)C(O)O, 0.461, 0.468
COC(N)C(=O)O: COC(N)=C(O)O, 1.066, 1.037